**Vibrations (computed, gas phase, harmonic)**

COC(=O)N(C)N(C)[C@@H](OC#Cc1nc(Cl)no1)C(C)C, C12H17ClN4O4

Harmonic vibrations (cm^-1): 12, 15, 22, 42, 50, 72, 79, 88, 106, 115, 131, 135, 151, 161, 182, 202, 219, 224, 232, 249, 261, 278, 313, 322, 356, 364, 383, 405, 432, 442, 460, 485, 513, 533, 572, 604, 617, 669, 680, 748, 753, 779, 824, 880, 928, 938, 943, 978, 983, 995, 1012, 1024, 1092, 1128, 1140, 1154, 1162, 1174, 1187, 1202, 1212, 1221, 1234, 1294, 1301, 1315, 1328, 1348, 1358, 1392, 1408, 1412, 1422, 1434, 1445, 1461, 1485, 1494, 1495, 1496, 1498, 1501, 1504, 1508, 1511, 1522, 1526, 1528, 1622, 1778, 2334, 3035, 3037, 3038, 3045, 3053, 3068, 3087, 3106, 3109, 3115, 3123, 3134, 3141, 3142, 3156, 3178, 3179
Zero-point energy: 186.3 kcal/mol
Entropy at 298.15 K (vibrations below 60 cm^-1 counted as 60): 672.9 J/(mol K)
Rotational constants (GHz): 0.447, 0.145, 0.129

COC(=O)N(C)c1ccc2n[nH]nc2c1, C9H10N4O2

Harmonic vibrations (cm^-1): 39, 66, 81, 119, 146, 152, 169, 182, 250, 275, 312, 348, 399, 405, 438, 461, 550, 592, 621, 667, 677, 714, 772, 780, 785, 828, 830, 878, 927, 974, 978, 997, 1038, 1125, 1157, 1158, 1179, 1189, 1202, 1221, 1227, 1260, 1286, 1343, 1363, 1388, 1432, 1454, 1485, 1490, 1496, 1496, 1504, 1512, 1526, 1550, 1601, 1678, 1771, 3038, 3067, 3124, 3150, 3171, 3177, 3210, 3216, 3226, 3659
Zero-point energy: 122.3 kcal/mol
Entropy at 298.15 K (vibrations below 60 cm^-1 counted as 60): 476.2 J/(mol K)
Rotational constants (GHz): 1.470, 0.341, 0.301

COC(=O)N(C1CSCSC1)S(=O)(=O)c1nc(C(F)F)oc1OC, C11H14F2N2O6S3

Harmonic vibrations (cm^-1): 14, 20, 27, 40, 54, 68, 85, 86, 97, 115, 129, 144, 153, 161, 179, 186, 192, 221, 234, 247, 262, 269, 280, 306, 307, 313, 336, 360, 383, 397, 419, 449, 467, 498, 531, 585, 596, 634, 679, 699, 708, 718, 746, 750, 765, 785, 798, 806, 828, 840, 873, 903, 936, 983, 1029, 1053, 1102, 1109, 1114, 1130, 1142, 1145, 1155, 1188, 1189, 1192, 1197, 1212, 1213, 1228, 1245, 1264, 1271, 1294, 1329, 1340, 1378, 1386, 1395, 1408, 1416, 1432, 1438, 1467, 1480, 1483, 1486, 1496, 1505, 1510, 1511, 1649, 1668, 1776, 3046, 3063, 3069, 3072, 3086, 3120, 3127, 3130, 3132, 3141, 3160, 3185, 3187, 3200
Zero-point energy: 170.7 kcal/mol
Entropy at 298.15 K (vibrations below 60 cm^-1 counted as 60): 696.6 J/(mol K)
Rotational constants (GHz): 0.266, 0.136, 0.113

COC(=O)N(CC=O)c1nsnc1N, C6H8N4O3S

Harmonic vibrations (cm^-1): 55, 59, 69, 99, 131, 144, 152, 180, 229, 239, 311, 322, 348, 390, 405, 453, 495, 535, 586, 622, 676, 719, 740, 775, 785, 802, 831, 856, 877, 910, 964, 1067, 1118, 1156, 1187, 1190, 1232, 1269, 1329, 1373, 1391, 1405, 1421, 1458, 1493, 1498, 1510, 1529, 1565, 1652, 1777, 1799, 2943, 3071, 3078, 3134, 3159, 3184, 3522, 3647
Zero-point energy: 100.0 kcal/mol
Entropy at 298.15 K (vibrations below 60 cm^-1 counted as 60): 486.5 J/(mol K)
Rotational constants (GHz): 1.059, 0.487, 0.365

COC(=O)N(CF)[C@@]1(NC(C)=O)C[C@@H]1CS(C)(=O)=O, C10H17FN2O5S

Harmonic vibrations (cm^-1): 30, 51, 57, 64, 78, 87, 91, 100, 109, 119, 137, 146, 166, 172, 203, 226, 237, 275, 294, 306, 334, 350, 381, 387, 418, 445, 482, 507, 518, 523, 573, 603, 646, 690, 708, 712, 789, 800, 818, 851, 880, 914, 950, 976, 986, 991, 1000, 1002, 1031, 1060, 1064, 1076, 1081, 1106, 1134, 1168, 1178, 1190, 1212, 1231, 1260, 1291, 1299, 1306, 1321, 1348, 1356, 1366, 1408, 1410, 1436, 1446, 1446, 1459, 1478, 1482, 1490, 1496, 1498, 1501, 1511, 1535, 1560, 1743, 1774, 3057, 3058, 3063, 3069, 3122, 3130, 3139, 3153, 3156, 3159, 3163, 3179, 3182, 3183, 3203, 3258, 3514
Zero-point energy: 179.7 kcal/mol
Entropy at 298.15 K (vibrations below 60 cm^-1 counted as 60): 627.8 J/(mol K)
Rotational constants (GHz): 0.428, 0.273, 0.220

COC(=O)N(CN)Cc1ccccc1, C10H14N2O2

Harmonic vibrations (cm^-1): 30, 49, 55, 97, 102, 129, 160, 184, 209, 258, 288, 344, 394, 411, 426, 462, 477, 560, 605, 628, 655, 716, 765, 788, 815, 830, 868, 888, 906, 932, 957, 995, 1011, 1018, 1028, 1050, 1100, 1129, 1147, 1173, 1181, 1190, 1200, 1223, 1236, 1259, 1304, 1340, 1365, 1382, 1398, 1415, 1452, 1483, 1487, 1490, 1496, 1510, 1517, 1532, 1633, 1653, 1667, 1764, 3058, 3066, 3082, 3134, 3144, 3148, 3168, 3174, 3178, 3188, 3197, 3208, 3511, 3600
Zero-point energy: 148.2 kcal/mol
Entropy at 298.15 K (vibrations below 60 cm^-1 counted as 60): 488.6 J/(mol K)
Rotational constants (GHz): 1.324, 0.429, 0.396